Tautomeric equilibria, calculated (isolated molecules, 298.15 K, ±2 kJ/mol)

{"tautomer_a": "COC(=O)CC=C=CBr", "tautomer_b": "COC(O)=CC=C=CBr", "delta_h_a_to_b_kj_per_mol": 79.1, "delta_g_a_to_b_kj_per_mol": 83.3}
{"tautomer_a": "O=C1CC(C(F)(F)F)CN1Cc1ccccc1", "tautomer_b": "OC1=CC(C(F)(F)F)CN1Cc1ccccc1", "delta_h_a_to_b_kj_per_mol": 112.2, "delta_g_a_to_b_kj_per_mol": 112.3}
{"tautomer_a": "O=Cc1cc2cccc(C(F)(F)F)c2[nH]1", "tautomer_b": "OC=C1C=c2cccc(C(F)(F)F)c2=N1", "delta_h_a_to_b_kj_per_mol": 99.7, "delta_g_a_to_b_kj_per_mol": 100.2}
{"tautomer_a": "O=Cc1cc2cccc(C(F)(F)F)c2[nH]1", "tautomer_b": "O=CC1C=c2cccc(C(F)(F)F)c2=N1", "delta_h_a_to_b_kj_per_mol": 152.2, "delta_g_a_to_b_kj_per_mol": 149.1}
{"tautomer_a": "CSCC(=O)CC(O)[N+](=O)[O-]", "tautomer_b": "CSC=C(O)C=C(O)[NH+]([O-])O", "delta_h_a_to_b_kj_per_mol": 133.7, "delta_g_a_to_b_kj_per_mol": 132.1}
{"tautomer_a": "CSCC(=O)CC(O)[N+](=O)[O-]", "tautomer_b": "CSC=C(O)CC(O)[N+](=O)[O-]", "delta_h_a_to_b_kj_per_mol": 23.5, "delta_g_a_to_b_kj_per_mol": 22.8}
{"tautomer_a": "CSCC(=O)CC(O)[N+](=O)[O-]", "tautomer_b": "CSC=C(O)CC(O)=[N+]([O-])O", "delta_h_a_to_b_kj_per_mol": 74.5, "delta_g_a_to_b_kj_per_mol": 69.8}
{"tautomer_a": "CSCC(=O)CC(O)[N+](=O)[O-]", "tautomer_b": "CSCC(=O)C=C(O)[NH+]([O-])O", "delta_h_a_to_b_kj_per_mol": 107.7, "delta_g_a_to_b_kj_per_mol": 105.1}